Computed enthalpies of isomers (isolated molecules, 298.15 K)

C7H16ClN3O3 (±0.2 kcal/mol):

| isomer | ΔH relative to the lowest isomer listed (kcal/mol) |
| --- | --- |
| ONCCO[C@]1(Cl)CCNC[C@H]1NO | 0.0 |
| ONCCO[C@]1(Cl)CCNC[C@@H]1NO | 1.1 |

C3H4N4O3 (±0.2 kcal/mol):

| isomer | ΔH relative to the lowest isomer listed (kcal/mol) |
| --- | --- |
| CO/C(=N/O)c1nnon1 | 0.0 |
| CO/C(=N\O)c1nnon1 | 1.2 |

C10H11NO3 (±0.2 kcal/mol):

| isomer | ΔH relative to the lowest isomer listed (kcal/mol) |
| --- | --- |
| Nc1ccc([C@H](O)/C=C/C(=O)O)cc1 | 0.0 |
| Nc1ccc([C@H](O)/C=C\C(=O)O)cc1 | 1.5 |

C15H13NO2 (±0.8 kcal/mol):

| isomer | ΔH relative to the lowest isomer listed (kcal/mol) |
| --- | --- |
| Nc1ccc(C(=O)C(=O)Cc2ccccc2)cc1 | 0.0 |
| O=C(COc1ccccc1)/N=C/c1ccccc1 | 16.6 |
| O=C(Cc1ccccc1)O/N=C/c1ccccc1 | 30.5 |

C11H23NO (±0.2 kcal/mol):

| isomer | ΔH relative to the lowest isomer listed (kcal/mol) |
| --- | --- |
| CC[C@H]1CC[C@H](N(C)C)C[C@H]1OC | 0.0 |
| CC[C@H]1CC[C@@H](N(C)C)C[C@@H]1OC | 0.2 |
| CC[C@H]1CC[C@H](N(C)C)C[C@@H]1OC | 0.3 |
| CC[C@H]1CC[C@@H](N(C)C)C[C@H]1OC | 1.5 |

C9H13NO2 (±0.2 kcal/mol):

| isomer | ΔH relative to the lowest isomer listed (kcal/mol) |
| --- | --- |
| COCN(C)/C=C/c1ccco1 | 0.0 |
| COCN(C)/C=C\c1ccco1 | 5.3 |

C12H14N2O2 (±0.7 kcal/mol):

| isomer | ΔH relative to the lowest isomer listed (kcal/mol) |
| --- | --- |
| CC(=O)N/C=C\C(=O)Cc1ccc(N)cc1 | 0.0 |
| N#CC[C@H](O)CC(=O)Cc1ccc(N)cc1 | 11.0 |
| CC(=O)C[C@](O)(C#N)Cc1ccc(N)cc1 | 11.5 |
| N#Cc1ccc([C@H](O)CC(=O)CCN)cc1 | 16.5 |
| Nc1ccc(C[C@](N)(O)c2ccco2)cc1 | 17.8 |
| CC(C)/N=C/C=C/c1ccc([N+](=O)[O-])cc1 | 86.7 |
| CN(C)/C=C/C=C/c1ccc([N+](=O)[O-])cc1 | 96.3 |
| CN(C)CC=C=Cc1ccc([N+](=O)[O-])cc1 | 117.6 |

C11H11NO (±0.2 kcal/mol):

| isomer | ΔH relative to the lowest isomer listed (kcal/mol) |
| --- | --- |
| C#C/C=C/OCc1ccc(N)cc1 | 0.0 |
| C#C/C=C\OCc1ccc(N)cc1 | 0.9 |